# Geometry (computed, isolated molecules, Å, at the energy minimum)

18
C3H8N2O4S
H 1.73 0.62 2.28
H -0.36 -2.10 -0.58
O -2.80 -1.67 -1.78
C -0.30 -0.05 0.16
H -0.53 -0.36 1.17
H 1.48 2.02 1.19
H -1.77 1.35 0.16
N -0.78 1.29 -0.06
H -0.63 1.58 -1.02
O -2.82 -0.95 0.27
S 1.50 -0.01 0.03
N -2.26 -1.25 -0.77
H 3.06 1.18 1.22
C -0.77 -1.12 -0.82
O 1.97 -1.34 0.31
C 1.98 1.07 1.33
H -0.52 -0.87 -1.85
O 1.81 0.60 -1.23
SMILES: CS(=O)(=O)[C@@H](N)C[N+](=O)[O-]

23
C7H11NO2S2
C -1.93 -0.50 0.58
H 1.61 -0.62 -1.25
C 0.14 1.62 -1.32
S -0.82 -1.74 -0.01
N 1.65 -2.50 0.64
C -0.48 2.86 -0.99
H -1.69 0.47 0.14
H 1.17 -3.24 1.13
C -0.26 3.23 0.31
C 0.82 1.07 -0.27
H 0.69 -0.96 1.64
H 0.06 1.14 -2.28
H -1.88 -0.47 1.66
C 0.85 -1.31 0.62
H -1.06 3.45 -1.68
H -2.91 -0.83 0.25
C 1.53 -0.24 -0.23
H 2.54 -0.13 0.17
O -1.18 -2.96 0.66
O -0.78 -1.69 -1.44
S 0.71 2.08 1.13
H -0.60 4.11 0.82
H 1.82 -2.83 -0.30
SMILES: CS(=O)(=O)[C@@H](N)Cc1cccs1

20
C5H10N2O2S
C 0.09 2.86 0.89
S 0.59 1.18 1.14
H 1.17 -1.26 -0.09
C -0.41 -1.85 -1.41
C 0.21 -1.28 -2.61
H -1.34 0.45 -0.00
O 1.99 1.08 0.89
H -0.42 -1.33 1.85
H 0.58 3.42 1.69
H 0.05 0.77 -1.09
H -0.99 2.93 0.99
O 0.06 0.75 2.41
H -0.27 -2.77 1.10
C -0.27 0.31 -0.15
H -1.49 -1.75 -1.48
C 0.08 -1.17 -0.13
N -0.60 -1.82 0.98
H 0.44 3.19 -0.08
H -0.18 -2.91 -1.37
N 0.70 -0.79 -3.53
SMILES: CS(=O)(=O)C[C@@H](N)CC#N